Electron affinities of radicals (calculated, isolated molecules, 298.15 K, machine-learned potential, ±2 kJ/mol)

{"radical": "CCc1cc2cccc([NH])c2[nH]1", "anion": "CCc1cc2cccc([NH-])c2[nH]1", "electron_affinity_kj_per_mol": 148.5}
{"radical": "CCC1=Cc2cccc(N)c2[N]1", "anion": "CCc1cc2cccc(N)c2[n-]1", "electron_affinity_kj_per_mol": 221.2}
{"radical": "CC(C)(C)COC(=S)CCC[O]", "anion": "CC(C)(C)COC(=S)CCC[O-]", "electron_affinity_kj_per_mol": 218.7}
{"radical": "[C]#CCC(=O)OC(=O)CC#C", "anion": "[C-]#CCC(=O)OC(=O)CC#C", "electron_affinity_kj_per_mol": 361.4}
{"radical": "C#C[CH]C(=O)OC(=O)CC#C", "anion": "C#C[CH-]C(=O)OC(=O)CC#C", "electron_affinity_kj_per_mol": 263.5}
{"radical": "[CH2]C(=O)Oc1ccc2cc(OC(C)=O)oc2c1", "anion": "[CH2-]C(=O)Oc1ccc2cc(OC(C)=O)oc2c1", "electron_affinity_kj_per_mol": 217.6}
{"radical": "[CH2]C(=O)Oc1cc2ccc(OC(C)=O)cc2o1", "anion": "[CH2-]C(=O)Oc1cc2ccc(OC(C)=O)cc2o1", "electron_affinity_kj_per_mol": 250.5}
{"radical": "N#C[C](CCc1ccccc1)c1ccc(N)cc1", "anion": "N#C[C-](CCc1ccccc1)c1ccc(N)cc1", "electron_affinity_kj_per_mol": 156.9}
{"radical": "N#CC(CCc1ccccc1)c1ccc([NH])cc1", "anion": "N#CC(CCc1ccccc1)c1ccc([NH-])cc1", "electron_affinity_kj_per_mol": 194.9}